**Conformers, calculated (isolated molecules, atoms numbered as in the SMILES, hydrogens last, from a machine-learned potential, ±0.4 kJ/mol)**

**CSC1CCCC1**

conformer,shape,energy above the lowest (kJ/mol)
1,C1-S2-C3-C4 -177°,0.00
2,C1-S2-C3-C4 -65°,0.52
3,C1-S2-C3-C4 -67°,2.75
4,C1-S2-C3-C4 -67°,3.33

**F[C@H]1C[C@@H](C#Cc2cnco2)CCN1**

conformer,shape,energy above the lowest (kJ/mol)
1,F1 on C2 equatorial; C5 on C4 equatorial,0.00
2,differs in other angles,1.71
3,differs in other angles,1.85
4,differs in other angles,3.84
5,F1 on C2 equatorial; C5 on C4 equatorial,3.85

**CN[C@H](C)[P@](CSC=O)C(=O)c1nnc(C)[nH]1**

conformer,shape,energy above the lowest (kJ/mol)
1,C1-N2-C3-C4 -76°; N2-C3-P5-C6 46°; C3-P5-C6-S7 87°; P5-C6-S7-C8 -108°; C6-S7-C8-O9 3°; hydrogen bond N2-H···O9 2.24 Å,0.00
2,C1-N2-C3-C4 -61°; N2-C3-P5-C6 -161°; C3-P5-C6-S7 78°; P5-C6-S7-C8 -105°; C6-S7-C8-O9 1°; hydrogen bond N2-H···N13 2.21 Å,7.56
3,C1-N2-C3-C4 -78°; N2-C3-P5-C6 45°; C3-P5-C6-S7 157°; P5-C6-S7-C8 -80°; C6-S7-C8-O9 0°,10.60
4,C1-N2-C3-C4 -74°; N2-C3-P5-C6 -74°; C3-P5-C6-S7 162°; P5-C6-S7-C8 73°; C6-S7-C8-O9 0°,12.28
5,C1-N2-C3-C4 -166°; N2-C3-P5-C6 -178°; C3-P5-C6-S7 66°; P5-C6-S7-C8 76°; C6-S7-C8-O9 -178°,17.49

**CN[C@H](C)[P@@](CSC=O)C(=O)c1nnc(C)[nH]1**

conformer,shape,energy above the lowest (kJ/mol)
1,C1-N2-C3-C4 -79°; N2-C3-P5-C6 -74°; C3-P5-C6-S7 -82°; P5-C6-S7-C8 111°; C6-S7-C8-O9 -1°,0.00
2,C1-N2-C3-C4 -63°; N2-C3-P5-C6 -67°; C3-P5-C6-S7 -71°; P5-C6-S7-C8 103°; C6-S7-C8-O9 -1°,0.27
3,C1-N2-C3-C4 -72°; N2-C3-P5-C6 -55°; C3-P5-C6-S7 -70°; P5-C6-S7-C8 -82°; C6-S7-C8-O9 -1°,4.00
4,C1-N2-C3-C4 -73°; N2-C3-P5-C6 -53°; C3-P5-C6-S7 -74°; P5-C6-S7-C8 -75°; C6-S7-C8-O9 179°,6.09
5,C1-N2-C3-C4 -62°; N2-C3-P5-C6 77°; C3-P5-C6-S7 -164°; P5-C6-S7-C8 177°; C6-S7-C8-O9 -1°,8.12